## Heats of reaction (computed, isolated molecules, 298.15 K, machine-learned potential, ±3 kJ/mol)

reaction: type | ΔH (kJ/mol)
O=[N+]([O-])CCc1cccc(C2CC2)c1 + hydrogen, [H][H] ⇌ CCCc1cccc(CC[N+](=O)[O-])c1: opening of the three-membered ring with hydrogen | -149.4
O=[N+]([O-])CCc1cccc(C2CC2)c1 + nitric acid, O[N+](=O)[O-] ⇌ O=[N+]([O-])CCc1cccc(C2CC2)c1[N+](=O)[O-] + water, O: nitration of the aromatic ring with nitric acid | -114.5
O=[N+]([O-])CCc1cccc(C2CC2)c1 + hydrogen, [H][H] ⇌ CC(C)c1cccc(CC[N+](=O)[O-])c1: opening of the three-membered ring with hydrogen | -152.8
O=[N+]([O-])CCc1cccc(C2CC2)c1 + 3 hydrogen, [H][H] ⇌ NCCc1cccc(C2CC2)c1 + 2 water, O: reduction of the nitro group with hydrogen | -429.8
O=[N+]([O-])CCc1cccc(C2CC2)c1 + chlorine, ClCl ⇌ O=[N+]([O-])CC(Cl)c1cccc(C2CC2)c1 + hydrogen chloride, Cl: chlorination of a saturated carbon | -114.3
O=[N+]([O-])CCc1cccc(C2CC2)c1 + methane, C ⇌ CCc1cccc(C2CC2)c1 + nitromethane, C[N+](=O)[O-]: exchange of groups with methane | 23.2
O=[N+]([O-])CCc1cccc(C2CC2)c1 + chlorine, ClCl ⇌ O=[N+]([O-])CCc1cc(C2CC2)ccc1Cl + hydrogen chloride, Cl: chlorination of the aromatic ring | -126.7
O=[N+]([O-])CCc1cccc(C2CC2)c1 + nitric acid, O[N+](=O)[O-] ⇌ O=[N+]([O-])CCc1cc(C2CC2)cc([N+](=O)[O-])c1 + water, O: nitration of the aromatic ring with nitric acid | -124.0
C=Cc1cccnc1OS(=O)(=O)O + hydrogen chloride, Cl ⇌ CC(Cl)c1cccnc1OS(=O)(=O)O: addition of hydrogen chloride to the C=C bond | -61.7
C=Cc1cccnc1OS(=O)(=O)O + nitric acid, O[N+](=O)[O-] ⇌ C=Cc1cc([N+](=O)[O-])cnc1OS(=O)(=O)O + water, O: nitration of the aromatic ring with nitric acid | -108.4
C=Cc1cccnc1OS(=O)(=O)O + water, O ⇌ CC(O)c1cccnc1OS(=O)(=O)O: addition of water to the C=C bond | -47.1
C=Cc1cccnc1OS(=O)(=O)O + hydrogen, [H][H] ⇌ CCc1cccnc1OS(=O)(=O)O: hydrogenation of the C=C bond | -126.4
C=Cc1cccnc1OS(=O)(=O)O + water, O ⇌ C=Cc1cccnc1O + O=S(=O)(O)O: hydrolysis of the sulfonate or sulfate | 1.4
C=Cc1cccnc1OS(=O)(=O)O + chlorine, ClCl ⇌ C=Cc1ccc(Cl)nc1OS(=O)(=O)O + hydrogen chloride, Cl: chlorination of the aromatic ring | -120.4
C=Cc1cccnc1OS(=O)(=O)O + nitric acid, O[N+](=O)[O-] ⇌ C=Cc1ccc([N+](=O)[O-])nc1OS(=O)(=O)O + water, O: nitration of the aromatic ring with nitric acid | -112.6
C=Cc1cccnc1OS(=O)(=O)O + methane, C ⇌ ethylene, C=C + Cc1cccnc1OS(=O)(=O)O: exchange of groups with methane | 21.5
CC#Cc1ccc(C#N)o1 + chlorine, ClCl ⇌ CC#Cc1cc(Cl)c(C#N)o1 + hydrogen chloride, Cl: chlorination of the aromatic ring | -104.2
CC#Cc1ccc(C#N)o1 + hydrogen, [H][H] ⇌ CC=Cc1ccc(C#N)o1: hydrogenation of the C#C bond to C=C | -178.0
CC#Cc1ccc(C#N)o1 + nitric acid, O[N+](=O)[O-] ⇌ CC#Cc1cc([N+](=O)[O-])c(C#N)o1 + water, O: nitration of the aromatic ring with nitric acid | -92.2
CC#Cc1ccc(C#N)o1 + methane, C ⇌ propyne, C#CC + Cc1ccc(C#N)o1: exchange of groups with methane | 18.1
CC#Cc1ccc(C#N)o1 + nitric acid, O[N+](=O)[O-] ⇌ CC#Cc1oc(C#N)cc1[N+](=O)[O-] + water, O: nitration of the aromatic ring with nitric acid | -98.7
CC#Cc1ccc(C#N)o1 + water, O ⇌ CC#Cc1ccc(C(N)=O)o1: addition of water to the C≡N bond | -93.6
CC#Cc1ccc(C#N)o1 + chlorine, ClCl ⇌ N#Cc1ccc(C#CCCl)o1 + hydrogen chloride, Cl: chlorination of a saturated carbon | -94.5
CC#Cc1ccc(C#N)o1 + chlorine, ClCl ⇌ CC#Cc1oc(C#N)cc1Cl + hydrogen chloride, Cl: chlorination of the aromatic ring | -105.6
CN(C)c1ncc(N)cn1 + chlorine, ClCl ⇌ CN(C)c1ncc(N)c(Cl)n1 + hydrogen chloride, Cl: chlorination of the aromatic ring | -138.3
CN(C)c1ncc(N)cn1 + nitric acid, O[N+](=O)[O-] ⇌ CN(C)c1ncc(N)c([N+](=O)[O-])n1 + water, O: nitration of the aromatic ring with nitric acid | -128.1
CN(C)c1ncc(N)cn1 + chlorine, ClCl ⇌ CN(CCl)c1ncc(N)cn1 + hydrogen chloride, Cl: chlorination of a saturated carbon | -138.9
CC(=O)NCNCC(N)=O + water, O ⇌ acetic acid, CC(=O)O + NCNCC(N)=O: hydrolysis of the C(=O)-N bond | 27.5
CC(=O)NCNCC(N)=O + water, O ⇌ CC(=O)NCNCC(=O)O + ammonia, N: hydrolysis of the C(=O)-N bond | 7.9
CC(=O)NCNCC(N)=O + methane, C ⇌ acetamide, CC(N)=O + CNCNC(C)=O: exchange of groups with methane | 28.6
CC(=O)NCNCC(N)=O + chlorine, ClCl ⇌ NC(=O)CNCNC(=O)CCl + hydrogen chloride, Cl: chlorination of a saturated carbon | -107.0
CC(=O)CC=CC(=O)Cc1ccccc1 + hydrogen cyanide, C#N ⇌ CC(=O)CC=CC(O)(C#N)Cc1ccccc1: addition of hydrogen cyanide to the carbonyl group | -43.3
CC(=O)CC=CC(=O)Cc1ccccc1 + methane, C ⇌ CC(=O)C=CCC(C)=O + toluene, Cc1ccccc1: exchange of groups with methane | 9.2
CC(=O)CC=CC(=O)Cc1ccccc1 + hydrogen, [H][H] ⇌ CC(=O)CCCC(=O)Cc1ccccc1: hydrogenation of the C=C bond | -129.3
CC(=O)CC=CC(=O)Cc1ccccc1 + hydrogen bromide, Br ⇌ CC(=O)CCC(Br)C(=O)Cc1ccccc1: addition of hydrogen bromide to the C=C bond | -66.4
CC(=O)CC=CC(=O)Cc1ccccc1 + methylamine, CN ⇌ CN=C(C)CC=CC(=O)Cc1ccccc1 + water, O: imine formation with methylamine | -0.7
CC(=O)CC=CC(=O)Cc1ccccc1 + nitric acid, O[N+](=O)[O-] ⇌ CC(=O)CC=CC(=O)Cc1ccc([N+](=O)[O-])cc1 + water, O: nitration of the aromatic ring with nitric acid | -129.1
CC(=O)CC=CC(=O)Cc1ccccc1 + chlorine, ClCl ⇌ O=C(C=CCC(=O)CCl)Cc1ccccc1 + hydrogen chloride, Cl: chlorination of a saturated carbon | -105.8
CC(=O)CC=CC(=O)Cc1ccccc1 + hydroxylamine, NO ⇌ CC(CC=CC(=O)Cc1ccccc1)=NO + water, O: oxime formation | -48.4
CC(=O)OCNC(=O)c1cccc(CO)c1 + chlorine, ClCl ⇌ CC(=O)OCNC(=O)c1cccc(C(O)Cl)c1 + hydrogen chloride, Cl: chlorination of a saturated carbon | -137.0
CC(=O)OCNC(=O)c1cccc(CO)c1 + water, O ⇌ acetic acid, CC(=O)O + O=C(NCO)c1cccc(CO)c1: hydrolysis of the C(=O)-O bond | 10.3
CC(=O)OCNC(=O)c1cccc(CO)c1 + nitric acid, O[N+](=O)[O-] ⇌ CC(=O)OCNC(=O)c1cc(CO)ccc1[N+](=O)[O-] + water, O: nitration of the aromatic ring with nitric acid | -103.2
CC(=O)OCNC(=O)c1cccc(CO)c1 ⇌ CC(=O)OCNC(=O)c1cccc(C=O)c1 + hydrogen, [H][H]: loss of hydrogen from the alcohol | 59.9
CC(=O)OCNC(=O)c1cccc(CO)c1 + chlorine, ClCl ⇌ CC(=O)OCNC(=O)c1cc(CO)ccc1Cl + hydrogen chloride, Cl: chlorination of the aromatic ring | -108.1
CC(=O)OCNC(=O)c1cccc(CO)c1 + chlorine, ClCl ⇌ CC(=O)OCNC(=O)c1ccc(Cl)c(CO)c1 + hydrogen chloride, Cl: chlorination of the aromatic ring | -122.9
CC(=O)OCNC(=O)c1cccc(CO)c1 + water, O ⇌ CC(=O)OCN + O=C(O)c1cccc(CO)c1: hydrolysis of the C(=O)-N bond | 18.0
CC(=O)OCNC(=O)c1cccc(CO)c1 + chlorine, ClCl ⇌ O=C(CCl)OCNC(=O)c1cccc(CO)c1 + hydrogen chloride, Cl: chlorination of a saturated carbon | -95.4